# Computed heats of reaction (gas phase, 298.15 K, ±3 kJ/mol)

reaction: type | heat of reaction (kJ/mol) | ΔG (kJ/mol)
COCC(=O)CC(O)S + NO ⇌ COCC(CC(O)S)=NO + O: oxime formation | -42 | -38
COCC(=O)CC(O)S + C ⇌ CC(=O)CC(O)S + COC: exchange of groups with methane | 12 | 5
COCC(=O)CC(O)S ⇌ COCC(=O)C=CS + O: loss of water | 30 | -17
COCC(=O)CC(O)S + C#N ⇌ COCC(O)(C#N)CC(O)S: addition of hydrogen cyanide to the carbonyl group | -50 | -2
COCC(=O)CC(O)S + ClCl ⇌ COC(Cl)C(=O)CC(O)S + Cl: chlorination of a saturated carbon | -131 | -127
COCC(=O)CC(O)S + CN ⇌ CN=C(COC)CC(O)S + O: imine formation with methylamine | -3 | 5
COCC(=O)CC(O)S ⇌ COCC(=O)CC(=O)S + [H][H]: loss of hydrogen from the alcohol | 45 | 7
COCC(=O)CC(O)S + C ⇌ CCOC + O=CCC(O)S: exchange of groups with methane | 33 | 25